## Electron affinities of radicals (calculated, gas phase, 298.15 K, ±2 kJ/mol)

radical: anion; electron affinity (kJ/mol)
- CSc1ccccc1[NH]: CSc1ccccc1[NH-]; 185